**Electron affinities of radicals (calculated, isolated molecules, 298.15 K, ±0.02 eV)**

radical: anion; electron affinity (eV)
- CC(C)(C)C1C[CH]C(=O)N1: CC(C)(C)C1C[CH-]C(=O)N1; 1.467
- CC(C)(C)C1CCC(=O)[N]1: CC(C)(C)C1CCC(=O)[N-]1; 2.701
- C[N]C(=O)C(N)CC#N: C[N-]C(=O)C(N)CC#N; 3.200
- CNC(=O)[C](N)CC#N: CNC(=O)[C-](N)CC#N; 1.526
- CNC(=O)C([NH])CC#N: CNC(=O)C([NH-])CC#N; 2.077
- CNC(=O)C(N)[CH]C#N: CNC(=O)C(N)[CH-]C#N; 1.959
- CSC1[CH]C(=O)N(N(C)C)CC1: CSC1[CH-]C(=O)N(N(C)C)CC1; 1.857
- C=NC(=O)[CH]CO: C=NC(=O)[CH-]CO; 2.428
- C=NC(=O)CC[O]: C=NC(=O)CC[O-]; 2.156